**Proton affinities (calculated, gas phase, 298.15 K, ±2 kJ/mol)**

**COc1nc(CO)cc(Cc2ccccc2)n1**

ion formed,atom,proton affinity (kJ/mol)
COc1nc(CO)cc(Cc2ccccc2)[nH+]1,N,967
COc1nc(Cc2ccccc2)cc(CO)[nH+]1,N,964
C[OH+]c1nc(CO)cc(Cc2ccccc2)n1,O,799

**COc1nc(Cl)cc(C(C)=O)n1**

ion formed,atom,proton affinity (kJ/mol)
COc1nc(Cl)cc(C(C)=O)[nH+]1,N,911
COc1nc(C(C)=O)cc(Cl)[nH+]1,N,884
COc1nc(Cl)cc(C(C)=[OH+])n1,O,807
C[OH+]c1nc(Cl)cc(C(C)=O)n1,O,747

**COc1nc(F)cc(C(C)=O)n1**

ion formed,atom,proton affinity (kJ/mol)
COc1nc(F)cc(C(C)=O)[nH+]1,N,906
COc1nc(C(C)=O)cc(F)[nH+]1,N,865
COc1nc(F)cc(C(C)=[OH+])n1,O,840
C[OH+]c1nc(F)cc(C(C)=O)n1,O,742

**CS(=O)(=O)c1cc(Br)nc(C(F)(F)F)n1**

ion formed,atom,proton affinity (kJ/mol)
CS(=O)(=O)c1cc(Br)nc(C(F)(F)F)[nH+]1,N,826
CS(=O)(=O)c1cc(Br)[nH+]c(C(F)(F)F)n1,N,815
CS(=O)(=[OH+])c1cc(Br)nc(C(F)(F)F)n1,O,778

**CS(=O)(=O)c1cc(Br)nc(Cc2ccccc2)n1**

ion formed,atom,proton affinity (kJ/mol)
CS(=O)(=O)c1cc(Br)nc(Cc2ccccc2)[nH+]1,N,900
CS(=O)(=O)c1cc(Br)[nH+]c(Cc2ccccc2)n1,N,890
CS(=O)(=[OH+])c1cc(Br)nc(Cc2ccccc2)n1,O,824

**CS(=O)(=O)c1cc(C(F)(F)F)nc(Br)n1**

ion formed,atom,proton affinity (kJ/mol)
CS(=O)(=O)c1cc(C(F)(F)F)nc(Br)[nH+]1,N,825
CS(=O)(=O)c1cc(C(F)(F)F)[nH+]c(Br)n1,N,815
CS(=O)(=[OH+])c1cc(C(F)(F)F)nc(Br)n1,O,777

**CS(=O)(=O)c1cc(CO)nc(-c2ccccc2)n1**

ion formed,atom,proton affinity (kJ/mol)
CS(=O)(=O)c1cc(CO)[nH+]c(-c2ccccc2)n1,N,919
CS(=O)(=O)c1cc(CO)nc(-c2ccccc2)[nH+]1,N,912
CS(=O)(=[OH+])c1cc(CO)nc(-c2ccccc2)n1,O,841

**CS(=O)(=O)c1cc(Cl)nc(S)n1**

ion formed,atom,proton affinity (kJ/mol)
CS(=O)(=O)c1cc(Cl)nc(S)[nH+]1,N,862
CS(=O)(=O)c1cc(Cl)[nH+]c(S)n1,N,843
CS(=O)(=[OH+])c1cc(Cl)nc(S)n1,O,804
CS(=O)(=O)c1cc(Cl)nc([SH2+])n1,S,727

**CS(=O)(=O)c1cc(F)nc([N+](=O)[O-])n1**

ion formed,atom,proton affinity (kJ/mol)
CS(=O)(=O)c1cc(F)nc([N+](=O)[O-])[nH+]1,N,802
CS(=O)(=O)c1cc(F)[nH+]c([N+](=O)[O-])n1,N,777
CS(=O)(=[OH+])c1cc(F)nc([N+](=O)[O-])n1,O,757

**CSc1cc(Br)nc(Cl)n1**

ion formed,atom,proton affinity (kJ/mol)
CSc1cc(Br)[nH+]c(Cl)n1,N,891
CSc1cc(Br)nc(Cl)[nH+]1,N,876
C[SH+]c1cc(Br)nc(Cl)n1,S,771

**CSc1cc(C#N)nc(CN)n1**

ion formed,atom,proton affinity (kJ/mol)
CSc1cc(C#N)[nH+]c(CN)n1,N,930
CSc1cc(C#N)nc(C[NH3+])n1,N,923
CSc1cc(C#N)nc(CN)[nH+]1,N,917
CSc1cc(C#[NH+])nc(CN)n1,N,786
C[SH+]c1cc(C#N)nc(CN)n1,S,764

**CSc1cc(C#N)ncn1**

ion formed,atom,proton affinity (kJ/mol)
CSc1cc(C#N)[nH+]cn1,N,877
CSc1cc(C#N)nc[nH+]1,N,860
CSc1cc(C#[NH+])ncn1,N,783
C[SH+]c1cc(C#N)ncn1,S,755